# Enthalpies of isomers of C13H21F3NO4PS (calculated, gas phase, 298.15 K, machine-learned potential, ±1.4 kJ/mol)

{"isomer": "CP(C)[C@]12CCCC[C@]1(S(=O)(=O)CC(F)(F)F)CO[C@H]2C(N)=O", "enthalpy_above_the_lowest_of_these_kj_per_mol": 43.0}
{"isomer": "CP(C)[C@]12CCCC[C@]1(S(=O)(=O)CC(F)(F)F)CO[C@@H]2C(N)=O", "enthalpy_above_the_lowest_of_these_kj_per_mol": 37.9}
{"isomer": "CP(C)[C@]12CCCC[C@@]1(S(=O)(=O)CC(F)(F)F)CO[C@@H]2C(N)=O", "enthalpy_above_the_lowest_of_these_kj_per_mol": 11.5}
{"isomer": "CP(C)[C@]12CCCC[C@@]1(S(=O)(=O)CC(F)(F)F)CO[C@H]2C(N)=O", "enthalpy_above_the_lowest_of_these_kj_per_mol": 0.0}